## Computed isomers (isolated molecules, 298.15 K)

### C9H6F4O2 (±0.7 kcal/mol)

| isomer | enthalpy above the lowest of these (kcal/mol) |
| --- | --- |
| O=C(OCF)c1cccc(C(F)(F)F)c1 | 0.0 |
| O=C(OCC(F)(F)F)c1cccc(F)c1 | 2.1 |
| COC(=O)c1cccc(F)c1C(F)(F)F | 11.3 |
| O=C(COC(F)(F)F)c1ccc(F)cc1 | 13.9 |
| Fc1ccc([C@@H]2O[C@H]2OC(F)(F)F)cc1 | 34.3 |

### C9H16O3Si (±0.2 kcal/mol)

| isomer | enthalpy above the lowest of these (kcal/mol) |
| --- | --- |
| C=CO[C@@H](/C=C/[Si](C)(C)C)C(=O)O | 0.0 |
| C=CO[C@@H](/C=C\[Si](C)(C)C)C(=O)O | 1.6 |

### C10H13NOSi (±0.2 kcal/mol)

| isomer | enthalpy above the lowest of these (kcal/mol) |
| --- | --- |
| COc1ccc(/N=C/C=C/[SiH3])cc1 | 0.0 |
| COc1ccc(/N=C/C=C\[SiH3])cc1 | 1.1 |
| COc1ccc(/N=C\C=C\[SiH3])cc1 | 3.1 |
| COc1ccc(/N=C\C=C/[SiH3])cc1 | 5.2 |

### C12H12N4O3S (±0.3 kcal/mol)

| isomer | enthalpy above the lowest of these (kcal/mol) |
| --- | --- |
| O=C(C[C@@H](O)c1ccc2scnc2n1)N1C[C@@H]1/C=N/O | 0.0 |
| O=C(C[C@@H](O)c1ccc2scnc2n1)N1C[C@H]1/C=N\O | 0.5 |
| O=C(C[C@@H](O)c1ccc2scnc2n1)N1C[C@@H]1/C=N\O | 0.6 |
| O=C(C[C@@H](O)c1ccc2scnc2n1)N1C[C@H]1/C=N/O | 1.2 |

### C8H13NO2 (±0.2 kcal/mol)

| isomer | enthalpy above the lowest of these (kcal/mol) |
| --- | --- |
| C=C(/C=C\NC(C)=O)CCO | 0.0 |
| C=C(/C=C/NC(C)=O)CCO | 0.7 |

### C14H14O (±0.2 kcal/mol)

| isomer | enthalpy above the lowest of these (kcal/mol) |
| --- | --- |
| Cc1ccc(C/C=C/c2ccco2)cc1 | 0.0 |
| Cc1ccc(C/C=C\c2ccco2)cc1 | 2.0 |

### C18H29N3OP2 (±0.3 kcal/mol)

| isomer | enthalpy above the lowest of these (kcal/mol) |
| --- | --- |
| C=Cc1c([C@@H](C)[C@@]2(P(C)C)CCN[C@H](C#CP(C)C)N2)c[nH]c1O | 0.0 |
| C=Cc1c([C@@H](C)[C@]2(P(C)C)CCN[C@H](C#CP(C)C)N2)c[nH]c1O | 1.0 |
| C=Cc1c([C@@H](C)[C@@]2(P(C)C)CCN[C@@H](C#CP(C)C)N2)c[nH]c1O | 3.3 |

### C14H19N5O4 (±0.3 kcal/mol)

| isomer | enthalpy above the lowest of these (kcal/mol) |
| --- | --- |
| COc1c(/C(CCO)=N/O)[nH]c(CN)c1Oc1nc2c([nH]1)CC2 | 0.0 |
| COc1c(/C(CCO)=N\O)[nH]c(CN)c1Oc1nc2c([nH]1)CC2 | 0.7 |